Conformers of CO[C@](O)(C[SiH3])[C@H]1CO1, calculated (isolated molecules, atoms numbered as in the SMILES, hydrogens last, ±0.1 kcal/mol)

conformer,shape,ΔE (kcal/mol)
1,C1-O2-C3-O4 55°; O2-C3-O4-H13 75°; O2-C3-C5-Si6 -46°; O2-C3-C7-C8 -158°; hydrogen bond O4-H···O9 2.10 Å,0.00
2,C1-O2-C3-O4 61°; O2-C3-O4-H13 69°; O2-C3-C5-Si6 -174°; O2-C3-C7-C8 -152°; hydrogen bond O4-H···O9 2.17 Å,0.39
3,C1-O2-C3-O4 -59°; O2-C3-O4-H13 86°; O2-C3-C5-Si6 177°; O2-C3-C7-C8 -159°; hydrogen bond O4-H···O9 2.12 Å,0.90
4,C1-O2-C3-O4 -62°; O2-C3-O4-H13 -61°; O2-C3-C5-Si6 48°; O2-C3-C7-C8 -151°,1.86
5,C1-O2-C3-O4 69°; O2-C3-O4-H13 54°; O2-C3-C5-Si6 178°; O2-C3-C7-C8 -9°,3.26